**Reaction enthalpies from bond strengths (computed, gas phase, 298.15 K, bond dissociation enthalpies in kJ/mol, ±2 kJ/mol)**

ClC1C=CCC=C1 + water (O) → OC1=CC(Cl)C=CC1 + hydrogen ([H][H]); broken C-H in ClC1C=CCC=C1 461.4, O-H in water (O) 496.4; formed C-O in OC1=CC(Cl)C=CC1 467.0, H-H in hydrogen ([H][H]) 435.4; ΔH 957.8 - 902.4 = 55.4 kJ/mol

C=CCN(C)C(=O)CCl + hydrogen sulfide (S) → C=CS + CN(C)C(=O)CCl; broken C-C in C=CCN(C)C(=O)CCl 392.2, S-H in hydrogen sulfide (S) 380.5; formed C-S in C=CS 360.7, C-H in CN(C)C(=O)CCl 388.5; ΔH 772.7 - 749.2 = 23.5 kJ/mol